Computed enthalpies of homolysis (gas phase, 298.15 K, ±2 kJ/mol)

**BrC1CC1C1CO1**

bond: radicals formed, enthalpy of homolysis (kJ/mol)
- C-Br: bromine atom ([Br]) + [CH]1CC1C1CO1, 326.9
- C-H: BrC1CC1[C]1CO1 + hydrogen atom ([H]), 425.8
- C-H: BrC1CC1C1[CH]O1 + hydrogen atom ([H]), 437.3
- C-C: BrC1[CH]C1 + [CH]1CO1, 438.3
- C-H: BrC1C[C]1C1CO1 + hydrogen atom ([H]), 441.2
- C-H: Br[C]1CC1C1CO1 + hydrogen atom ([H]), 444.8
- C-H: BrC1[CH]C1C1CO1 + hydrogen atom ([H]), 455.4

**O=[N+]([O-])c1ccc2ccc(F)cc2n1**

- C-N: O=[N+][O-] + Fc1ccc2cc[c]nc2c1, 272.4
- C-H: O=[N+]([O-])c1c[c]c2ccc(F)cc2n1 + hydrogen atom ([H]), 474.9
- C-H: O=[N+]([O-])c1ccc2[c]cc(F)cc2n1 + hydrogen atom ([H]), 476.2
- C-H: O=[N+]([O-])c1[c]cc2ccc(F)cc2n1 + hydrogen atom ([H]), 483.9
- C-H: O=[N+]([O-])c1ccc2c[c]c(F)cc2n1 + hydrogen atom ([H]), 484.0
- C-H: O=[N+]([O-])c1ccc2ccc(F)[c]c2n1 + hydrogen atom ([H]), 495.4
- C-F: O=[N+]([O-])c1ccc2cc[c]cc2n1 + fluorine atom ([F]), 528.5